**Calculated effects of one substituent (gas phase, 298.15 K, ±2 kJ/mol)**

**Bond dissociation enthalpy**

{"substituent": "ethyl", "molecule": "C#CCCCCCCC", "product": "C#CC[CH2] + [CH2]CCCC", "bond_dissociation_enthalpy_kj_per_mol": 374}
{"substituent": "amino", "molecule": "C#CCCCCCN", "product": "C#CC[CH2] + [CH2]CCN", "bond_dissociation_enthalpy_kj_per_mol": 376}
{"substituent": "hydroxymethyl", "molecule": "C#CCCCCCCO", "product": "C#CC[CH2] + [CH2]CCCO", "bond_dissociation_enthalpy_kj_per_mol": 376}
{"substituent": "isopropyl", "molecule": "C#CCCCCCC(C)C", "product": "C#CC[CH2] + [CH2]CCC(C)C", "bond_dissociation_enthalpy_kj_per_mol": 377}
{"substituent": "cyclopropyl", "molecule": "C#CCCCCCC1CC1", "product": "C#CC[CH2] + [CH2]CCC1CC1", "bond_dissociation_enthalpy_kj_per_mol": 377}
{"substituent": "formyl", "molecule": "C#CCCCCCC=O", "product": "C#CC[CH2] + [CH2]CCC=O", "bond_dissociation_enthalpy_kj_per_mol": 377}
{"substituent": "hydroxy", "molecule": "C#CCCCCCO", "product": "C#CC[CH2] + [CH2]CCO", "bond_dissociation_enthalpy_kj_per_mol": 377}
{"substituent": "carboxy", "molecule": "C#CCCCCCC(=O)O", "product": "C#CC[CH2] + [CH2]CCC(=O)O", "bond_dissociation_enthalpy_kj_per_mol": 377}
{"substituent": "ethynyl", "molecule": "C#CCCCCCC#C", "product": "C#CC[CH2] + C#CCC[CH2]", "bond_dissociation_enthalpy_kj_per_mol": 378}
{"substituent": "phenyl", "molecule": "C#CCCCCCc1ccccc1", "product": "C#CC[CH2] + [CH2]CCc1ccccc1", "bond_dissociation_enthalpy_kj_per_mol": 378}
{"substituent": "trifluoromethyl", "molecule": "C#CCCCCCC(F)(F)F", "product": "C#CC[CH2] + [CH2]CCC(F)(F)F", "bond_dissociation_enthalpy_kj_per_mol": 378}
{"substituent": "cyano", "molecule": "C#CCCCCCC#N", "product": "C#CC[CH2] + [CH2]CCC#N", "bond_dissociation_enthalpy_kj_per_mol": 379}

**Proton affinity**

{"substituent": "cyano", "molecule": "CCNS(=O)(=O)CC#N", "product": "CCNS(=O)(=[OH+])CC#N", "proton_affinity_kj_per_mol": 764}
{"substituent": "nitro", "molecule": "CCNS(=O)(=O)C[N+](=O)[O-]", "product": "CCNS(=O)(=[OH+])C[N+](=O)[O-]", "proton_affinity_kj_per_mol": 772}
{"substituent": "fluoro", "molecule": "CCNS(=O)(=O)CF", "product": "CCNS(=O)(=[OH+])CF", "proton_affinity_kj_per_mol": 787}
{"substituent": "bromo", "molecule": "CCNS(=O)(=O)CBr", "product": "CCNS(=O)(=[OH+])CBr", "proton_affinity_kj_per_mol": 795}
{"substituent": "hydroxy", "molecule": "CCNS(=O)(=O)CO", "product": "CCNS(=O)(=[OH+])CO", "proton_affinity_kj_per_mol": 803}
{"substituent": "H", "molecule": "CCNS(C)(=O)=O", "product": "CCNS(C)(=O)=[OH+]", "proton_affinity_kj_per_mol": 809}
{"substituent": "methoxy", "molecule": "CCNS(=O)(=O)COC", "product": "CCNS(=O)(=[OH+])COC", "proton_affinity_kj_per_mol": 813}
{"substituent": "formyl", "molecule": "CCNS(=O)(=O)CC=O", "product": "CCNS(=O)(=[OH+])CC=O", "proton_affinity_kj_per_mol": 819}
{"substituent": "methyl", "molecule": "CCNS(=O)(=O)CC", "product": "CCNS(=O)(=[OH+])CC", "proton_affinity_kj_per_mol": 821}
{"substituent": "methylthio", "molecule": "CCNS(=O)(=O)CSC", "product": "CCNS(=O)(=[OH+])CSC", "proton_affinity_kj_per_mol": 825}
{"substituent": "acetoxy", "molecule": "CCNS(=O)(=O)COC(C)=O", "product": "CCNS(=O)(=[OH+])COC(C)=O", "proton_affinity_kj_per_mol": 837}
{"substituent": "benzyl", "molecule": "CCNS(=O)(=O)CCc1ccccc1", "product": "CCNS(=O)(=[OH+])CCc1ccccc1", "proton_affinity_kj_per_mol": 841}

{"substituent": "cyano", "molecule": "N#CCC(O)CF", "product": "N#CCC([OH2+])CF", "proton_affinity_kj_per_mol": 741}
{"substituent": "trifluoromethyl", "molecule": "OC(CF)CC(F)(F)F", "product": "[OH2+]C(CF)CC(F)(F)F", "proton_affinity_kj_per_mol": 757}
{"substituent": "fluoro", "molecule": "OC(CF)CF", "product": "[OH2+]C(CF)CF", "proton_affinity_kj_per_mol": 760}
{"substituent": "H", "molecule": "CC(O)CF", "product": "CC([OH2+])CF", "proton_affinity_kj_per_mol": 775}
{"substituent": "mercapto", "molecule": "OC(CF)CS", "product": "[OH2+]C(CF)CS", "proton_affinity_kj_per_mol": 790}
{"substituent": "hydroxy", "molecule": "OCC(O)CF", "product": "OCC([OH2+])CF", "proton_affinity_kj_per_mol": 796}
{"substituent": "tert-butyl", "molecule": "CC(C)(C)CC(O)CF", "product": "CC(C)(C)CC([OH2+])CF", "proton_affinity_kj_per_mol": 804}
{"substituent": "cyclopropyl", "molecule": "OC(CF)CC1CC1", "product": "[OH2+]C(CF)CC1CC1", "proton_affinity_kj_per_mol": 808}
{"substituent": "methoxy", "molecule": "COCC(O)CF", "product": "COCC([OH2+])CF", "proton_affinity_kj_per_mol": 812}
{"substituent": "methylthio", "molecule": "CSCC(O)CF", "product": "CSCC([OH2+])CF", "proton_affinity_kj_per_mol": 815}
{"substituent": "formyl", "molecule": "O=CCC(O)CF", "product": "O=CCC([OH2+])CF", "proton_affinity_kj_per_mol": 816}
{"substituent": "hydroxymethyl", "molecule": "OCCC(O)CF", "product": "OCCC([OH2+])CF", "proton_affinity_kj_per_mol": 850}